Computed conformers (gas phase, atoms numbered as in the SMILES, hydrogens last, ±0.1 kcal/mol)

CC(=O)c1cc[nH]c1COCN:

conformer,shape,energy above the lowest (kcal/mol)
1,C1-C2-C4-C5 -1°; N7-C8-C9-O10 3°; C8-C9-O10-C11 -172°; C9-O10-C11-N12 -69°; O10-C11-N12-H23 68°,0.00
2,C1-C2-C4-C5 -1°; N7-C8-C9-O10 2°; C8-C9-O10-C11 -179°; C9-O10-C11-N12 -179°; O10-C11-N12-H23 61°,0.14
3,C1-C2-C4-C5 -3°; N7-C8-C9-O10 29°; C8-C9-O10-C11 78°; C9-O10-C11-N12 73°; O10-C11-N12-H23 -69°,0.82
4,C1-C2-C4-C5 -12°; N7-C8-C9-O10 -62°; C8-C9-O10-C11 -98°; C9-O10-C11-N12 62°; O10-C11-N12-H23 54°; hydrogen bond N12-H···O3 2.20 Å,1.12

COc1csnc1C#N:

conformer,shape,energy above the lowest (kcal/mol)
1,C1-O2-C3-C4 0°,0.00
2,C1-O2-C3-C4 180°,2.59

13
COc1csnc1C#N conformer 1, 0.00 kcal/mol
C 0.1801 -1.2249 1.6571
O 0.7294 -0.6707 0.4707
C -0.0805 0.1684 -0.1904
C -1.3590 0.5700 0.1058
S -1.8762 1.6504 -1.1044
N -0.5008 1.6041 -1.9827
C 0.3594 0.7908 -1.3958
C 1.6532 0.5686 -1.9670
N 2.7062 0.3677 -2.4030
H -0.7146 -1.8059 1.4296
H 0.9446 -1.8725 2.0697
H -0.0628 -0.4366 2.3708
H -1.9790 0.2907 0.9395

13
COc1csnc1C#N conformer 2, 2.59 kcal/mol
C -1.5887 -0.9401 0.4472
O -1.3080 0.3943 0.0331
C -0.0311 0.7369 -0.2091
C 0.2793 2.0144 -0.6154
S 1.9482 2.1380 -0.8363
N 2.2953 0.6049 -0.4263
C 1.1697 -0.0346 -0.1168
C 1.2937 -1.4099 0.2673
N 1.3987 -2.5206 0.5763
H -1.2841 -1.6581 -0.3119
H -2.6641 -0.9783 0.5771
H -1.0956 -1.1698 1.3898
H -0.4132 2.8229 -0.7750

CN(C)[C@H]1CO[C@H](CO)[C@@H](N)C1:

conformer,shape,energy above the lowest (kcal/mol)
1,C1-N2-C4-C5 -179°; O6-C7-C8-O9 169°; C7-C8-O9-H25 50°; C7-C10-N11-H27 -169°; N2 on C4 equatorial; C8 on C7 equatorial; N11 on C10 equatorial; hydrogen bond O9-H···N11 2.01 Å,0.00
2,C1-N2-C4-C5 158°; O6-C7-C8-O9 -63°; C7-C8-O9-H25 55°; C7-C10-N11-H27 164°; N2 on C4 equatorial; C8 on C7 equatorial; N11 on C10 equatorial,0.55
3,C1-N2-C4-C5 -177°; O6-C7-C8-O9 57°; C7-C8-O9-H25 -47°; C7-C10-N11-H27 -76°; N2 on C4 equatorial; C8 on C7 equatorial; N11 on C10 equatorial; hydrogen bond O9-H···O6 2.23 Å,0.85
4,C1-N2-C4-C5 -73°; O6-C7-C8-O9 -57°; C7-C8-O9-H25 53°; C7-C10-N11-H27 -163°; N2 on C4 equatorial; C8 on C7 equatorial; N11 on C10 equatorial,1.48
5,C1-N2-C4-C5 74°; O6-C7-C8-O9 58°; C7-C8-O9-H25 -48°; C7-C10-N11-H27 58°; N2 on C4 equatorial; C8 on C7 equatorial; N11 on C10 equatorial; hydrogen bond O9-H···O6 2.24 Å,1.74

CN(C)[C@H]1CO[C@@H](CO)[C@@H](N)C1:

conformer,shape,energy above the lowest (kcal/mol)
1,C1-N2-C4-C5 73°; O6-C7-C8-O9 -163°; C7-C8-O9-H25 -58°; C7-C10-N11-H27 168°; N2 on C4 equatorial; C8 on C7 axial; N11 on C10 equatorial; hydrogen bond O9-H···N11 2.02 Å,0.00
2,C1-N2-C4-C5 -178°; O6-C7-C8-O9 -50°; C7-C8-O9-H25 34°; C7-C10-N11-H27 78°; N2 on C4 equatorial; C8 on C7 axial; N11 on C10 equatorial; hydrogen bond O9-H···O6 2.18 Å,0.47
3,C1-N2-C4-C5 -74°; O6-C7-C8-O9 -49°; C7-C8-O9-H25 33°; C7-C10-N11-H27 78°; N2 on C4 equatorial; C8 on C7 axial; N11 on C10 equatorial; hydrogen bond O9-H···O6 2.16 Å,0.74
4,C1-N2-C4-C5 62°; O6-C7-C8-O9 92°; C7-C8-O9-H25 65°; C7-C10-N11-H27 -64°; N2 on C4 equatorial; C8 on C7 axial; N11 on C10 equatorial; hydrogen bond O9-H···N11 2.17 Å,1.04
5,C1-N2-C4-C5 58°; O6-C7-C8-O9 172°; C7-C8-O9-H25 -68°; C7-C10-N11-H27 -177°; hydrogen bond O9-H···N11 2.10 Å,1.27

CCS(=O)(=O)NCCc1ccccc1:

conformer,shape,energy above the lowest (kcal/mol)
1,C1-C2-S3-O4 53°; C2-S3-N6-C7 111°; S3-N6-C7-C8 80°; N6-C7-C8-C9 57°; C7-C8-C9-C10 -94°,0.00
2,C1-C2-S3-O4 48°; C2-S3-N6-C7 -103°; S3-N6-C7-C8 -81°; N6-C7-C8-C9 -58°; C7-C8-C9-C10 -85°,0.05
3,C1-C2-S3-O4 64°; C2-S3-N6-C7 -105°; S3-N6-C7-C8 -80°; N6-C7-C8-C9 -57°; C7-C8-C9-C10 -84°,0.30
4,C1-C2-S3-O4 -65°; C2-S3-N6-C7 -122°; S3-N6-C7-C8 -79°; N6-C7-C8-C9 -58°; C7-C8-C9-C10 -84°,0.41
5,C1-C2-S3-O4 54°; C2-S3-N6-C7 -63°; S3-N6-C7-C8 -175°; N6-C7-C8-C9 -62°; C7-C8-C9-C10 -78°,0.69

C#Cc1cc(CC(F)(F)F)ncc1[C@H](C)N:

conformer,shape,energy above the lowest (kcal/mol)
1,C4-C5-C6-C7 -80°; C5-C6-C7-F8 -57°; C12-C13-C14-C15 93°; C13-C14-N16-H26 -67°,0.00
2,C4-C5-C6-C7 76°; C5-C6-C7-F8 177°; C12-C13-C14-C15 -111°; C13-C14-N16-H26 63°,0.69
3,C4-C5-C6-C7 -77°; C5-C6-C7-F8 -177°; C12-C13-C14-C15 -111°; C13-C14-N16-H26 -54°,0.73
4,C4-C5-C6-C7 -80°; C5-C6-C7-F8 -58°; C12-C13-C14-C15 17°; C13-C14-N16-H26 -59°,0.73
5,C4-C5-C6-C7 77°; C5-C6-C7-F8 177°; C12-C13-C14-C15 104°; C13-C14-N16-H26 80°,1.50